# Proton affinity by substituent, computed (isolated molecules, 298.15 K, ±0.4 kcal/mol)

substituent: molecule; product; proton affinity (kcal/mol)
- cyano: N#CC(=O)C=O; N#CC(=[OH+])C=O; 158.2
- chloro: O=CC(=O)Cl; O=CC(=[OH+])Cl; 167.4
- silyl: O=CC(=O)[SiH3]; O=CC(=[OH+])[SiH3]; 180.9
- ethynyl: C#CC(=O)C=O; C#CC(=[OH+])C=O; 181.2
- hydroxymethyl: O=CC(=O)CO; O=CC(=[OH+])CO; 182.3
- isopropyl: CC(C)C(=O)C=O; CC(C)C(=[OH+])C=O; 187.6
- propynyl: CC#CC(=O)C=O; CC#CC(=[OH+])C=O; 191.3
- trimethylsilyl: C[Si](C)(C)C(=O)C=O; C[Si](C)(C)C(=[OH+])C=O; 191.6
- amino: NC(=O)C=O; NC(=[OH+])C=O; 193.9
- methylthio: CSC(=O)C=O; CSC(=[OH+])C=O; 195.0
- acetamido: CC(=O)NC(=O)C=O; CC(=O)NC(=[OH+])C=O; 197.2
- 2-thienyl: O=CC(=O)c1cccs1; O=CC(=[OH+])c1cccs1; 202.0